Geometry and vibrations, calculated (isolated molecules, Å, at the energy minimum)

C[S@](=O)[C@H]1N[C@@H]1S(C)(=O)=O, C4H9NO3S2:

19
C[S@](=O)[C@H]1N[C@@H]1S(C)(=O)=O C4H9NO3S2
C 0.55 0.11 -0.64
H -2.77 -0.73 1.96
H -1.25 -1.64 2.26
C 2.81 1.39 -1.22
C -0.79 0.12 -0.02
C -2.15 -1.58 1.67
H 3.09 0.56 -1.86
N 0.42 0.12 0.80
S -1.70 -1.39 -0.02
H -1.39 1.02 -0.07
H 0.56 1.08 1.12
H 0.93 -0.79 -1.11
O -2.88 -1.17 -0.81
H -2.72 -2.50 1.73
S 1.04 1.69 -1.38
H 3.04 1.18 -0.18
O -0.79 -2.45 -0.36
H 3.31 2.30 -1.55
O 0.69 2.69 -0.34

Vibrational wavenumbers, cm⁻¹: 50, 76, 104, 137, 192, 203, 214, 236, 266, 319, 344, 393, 408, 506, 519, 532, 694, 700, 750, 803, 893, 914, 951, 968, 976, 988, 1033, 1090, 1098, 1142, 1180, 1196, 1277, 1311, 1337, 1350, 1381, 1404, 1455, 1459, 1466, 1471, 3046, 3063, 3152, 3163, 3169, 3173, 3181, 3184, 3389
Zero-point energy: 372.7 kJ/mol
Entropy at 298.15 K (vibrations below 60 cm^-1 counted as 60): 440.0 J/(mol K)
Rotational constants (GHz): 2.426, 0.524, 0.515

C[S@](=O)[C@@H]1N[C@H]1S(C)(=O)=O, C4H9NO3S2:

19
C[S@](=O)[C@@H]1N[C@H]1S(C)(=O)=O C4H9NO3S2
H 1.63 -2.24 1.67
H -1.91 2.50 -0.57
C -0.61 -0.96 0.53
H 0.45 -0.03 -1.17
C -0.88 2.83 -0.57
O -0.02 -2.51 -1.47
N -1.57 -0.33 -0.35
H -1.66 -0.90 -1.19
H -0.45 2.83 -1.57
H 2.18 -3.30 0.34
O 1.44 2.03 0.33
O -0.58 1.70 1.74
H -0.79 3.81 -0.12
S 0.05 1.73 0.45
C 1.64 -2.39 0.59
C -0.20 0.16 -0.32
S -0.04 -2.59 0.01
H 2.09 -1.53 0.09
H -0.76 -0.82 1.59

Vibrational wavenumbers, cm⁻¹: 46, 73, 92, 148, 189, 203, 210, 232, 284, 311, 338, 397, 423, 492, 507, 526, 696, 702, 748, 802, 891, 919, 950, 973, 977, 985, 1031, 1095, 1105, 1143, 1176, 1188, 1270, 1311, 1338, 1350, 1378, 1399, 1452, 1459, 1466, 1471, 3044, 3062, 3150, 3163, 3169, 3172, 3179, 3182, 3429
Zero-point energy: 372.6 kJ/mol
Entropy at 298.15 K (vibrations below 60 cm^-1 counted as 60): 440.6 J/(mol K)
Rotational constants (GHz): 2.117, 0.594, 0.551

C[S@](=O)[C@@H]1N[C@@H]1S(C)(=O)=O, C4H9NO3S2:

19
C[S@](=O)[C@@H]1N[C@@H]1S(C)(=O)=O C4H9NO3S2
H -1.30 2.08 2.93
O 0.09 -1.94 -2.76
N -0.41 1.28 -1.44
H 0.65 -2.04 0.70
H 0.27 2.50 2.19
C 0.26 1.05 -0.16
C -0.75 2.16 1.99
S -0.18 -1.48 -1.43
H -1.36 0.91 -1.39
H 0.36 -3.45 -0.37
H 1.80 -2.43 -0.62
O -1.53 -1.38 -0.96
S -0.68 0.51 1.28
H -1.27 2.82 1.30
H 1.04 1.75 0.09
C 0.51 0.15 -1.31
C 0.76 -2.44 -0.30
O 0.26 -0.27 2.12
H 1.45 0.24 -1.85

Vibrational wavenumbers, cm⁻¹: 35, 90, 119, 148, 202, 218, 226, 242, 263, 311, 341, 361, 399, 462, 531, 556, 666, 705, 747, 794, 876, 885, 950, 971, 986, 1000, 1071, 1094, 1103, 1170, 1176, 1209, 1281, 1331, 1343, 1354, 1367, 1387, 1453, 1460, 1472, 1474, 3041, 3049, 3136, 3148, 3160, 3161, 3166, 3176, 3422
Zero-point energy: 372.6 kJ/mol
Entropy at 298.15 K (vibrations below 60 cm^-1 counted as 60): 435.2 J/(mol K)
Rotational constants (GHz): 2.015, 0.726, 0.629

C#CCCC(=N)OCCO, C7H11NO2:

21
C#CCCC(=N)OCCO C7H11NO2
C -0.02 0.54 -0.83
O 1.11 1.87 2.10
C -1.08 1.53 1.06
H -0.57 1.47 3.12
H 1.71 1.08 -1.34
H -1.05 -0.10 -2.57
N 1.01 1.26 -0.63
O -1.09 0.59 -0.03
C 0.48 -2.37 -0.53
H -0.72 -2.53 -2.24
H -1.51 -1.80 -0.85
H -2.11 1.49 1.42
C -0.11 1.18 2.18
H 0.68 -0.50 -2.55
H 2.15 -3.08 0.82
H -0.87 2.53 0.67
C -0.23 -0.45 -1.94
H 1.39 1.80 1.17
C -0.57 -1.85 -1.40
C 1.37 -2.74 0.19
H 0.03 0.10 2.19

Vibrational wavenumbers, cm⁻¹: 33, 36, 83, 102, 160, 196, 229, 295, 335, 356, 430, 485, 530, 607, 651, 656, 660, 685, 800, 838, 855, 872, 953, 977, 1018, 1058, 1081, 1094, 1132, 1145, 1207, 1249, 1260, 1315, 1355, 1365, 1382, 1409, 1442, 1479, 1485, 1492, 1502, 1505, 1706, 2179, 3000, 3061, 3067, 3068, 3087, 3109, 3125, 3137, 3463, 3541, 3641
Zero-point energy: 460.5 kJ/mol
Entropy at 298.15 K (vibrations below 60 cm^-1 counted as 60): 430.3 J/(mol K)
Rotational constants (GHz): 1.922, 0.877, 0.764

FC(F)[C@H]1Nc2nnoc2CN1/C=N/c1ccnnc1, C10H9F2N7O:

29
FC(F)[C@H]1Nc2nnoc2CN1/C=N/c1ccnnc1 C10H9F2N7O
C -3.52 -0.49 -3.69
C -2.18 -0.06 -1.79
C 2.04 1.05 2.51
N 0.48 0.09 0.58
F 1.96 -2.18 -0.19
N -4.57 -0.86 -2.95
N 1.39 -0.15 2.77
H -3.34 -0.37 0.01
H -1.07 -1.22 0.19
C 2.32 -1.49 0.91
C -3.33 -0.42 -1.07
F 2.80 -2.39 1.82
O 2.66 2.86 1.47
N 2.80 1.79 3.37
H 1.89 -0.75 3.42
H 3.12 -0.80 0.66
H -3.68 -0.54 -4.76
C 1.19 1.30 0.16
H 1.82 1.12 -0.72
N -4.47 -0.81 -1.63
C -0.60 -0.31 -0.16
C 1.96 1.73 1.35
C -2.30 -0.08 -3.16
H -1.48 0.21 -3.80
H 0.44 2.04 -0.13
C 1.08 -0.83 1.51
N 3.19 2.84 2.80
N -0.99 0.35 -1.18
H 0.37 -1.63 1.71

Vibrational wavenumbers, cm⁻¹: 19, 36, 54, 64, 68, 98, 117, 158, 209, 234, 243, 287, 309, 341, 378, 391, 393, 444, 456, 502, 527, 554, 584, 614, 628, 647, 670, 683, 691, 718, 765, 776, 830, 870, 916, 935, 944, 986, 994, 1006, 1017, 1020, 1067, 1089, 1100, 1106, 1132, 1144, 1177, 1195, 1218, 1244, 1271, 1291, 1302, 1312, 1330, 1337, 1382, 1385, 1391, 1413, 1429, 1440, 1471, 1488, 1512, 1527, 1587, 1624, 1688, 1714, 3025, 3087, 3095, 3103, 3109, 3173, 3192, 3213, 3567
Zero-point energy: 544.9 kJ/mol
Entropy at 298.15 K (vibrations below 60 cm^-1 counted as 60): 543.1 J/(mol K)
Rotational constants (GHz): 0.673, 0.165, 0.147

O/C(=C\Cc1ccccc1)Cc1ccc(Cl)cc1, C16H15ClO:

33
O/C(=C\Cc1ccccc1)Cc1ccc(Cl)cc1 C16H15ClO
C -2.52 0.39 0.52
C -1.51 -0.66 -1.53
H -3.03 1.35 0.53
C -1.50 -1.09 2.28
H -0.13 1.94 4.24
C 3.51 0.35 -1.75
C -0.76 -1.30 3.44
C -0.52 1.10 3.68
H -1.44 2.28 2.16
H -3.26 -0.39 0.40
C 1.58 0.54 -3.17
H 3.29 -0.95 -0.05
C -1.76 0.19 1.81
C 2.89 0.89 -2.87
H -1.88 -1.95 1.73
H 4.53 0.62 -1.51
H 1.09 0.96 -4.04
C -1.59 0.36 -0.66
H -0.90 -0.11 -3.51
H -0.06 1.33 -1.29
C 0.87 -0.35 -2.36
O -0.80 1.47 -0.68
Cl 0.65 -0.43 5.58
C -0.56 -0.74 -2.69
H -0.57 -2.29 3.81
C -1.26 1.28 2.52
H -0.56 -1.76 -3.07
C 2.82 -0.53 -0.93
C -0.28 -0.19 4.13
H -2.21 -1.47 -1.39
H 0.96 -1.55 -0.58
H 3.42 1.58 -3.50
C 1.51 -0.88 -1.23

Vibrational wavenumbers, cm⁻¹: 13, 16, 23, 34, 67, 76, 140, 195, 216, 248, 272, 300, 328, 366, 396, 410, 414, 433, 461, 480, 508, 540, 618, 627, 643, 683, 691, 712, 747, 752, 766, 804, 826, 839, 854, 863, 882, 924, 941, 962, 979, 980, 991, 1008, 1018, 1036, 1046, 1057, 1102, 1118, 1118, 1161, 1173, 1186, 1196, 1199, 1219, 1227, 1229, 1307, 1311, 1324, 1338, 1341, 1364, 1369, 1406, 1438, 1479, 1480, 1490, 1530, 1531, 1623, 1630, 1646, 1651, 1729, 3023, 3054, 3068, 3114, 3170, 3174, 3176, 3188, 3189, 3192, 3198, 3209, 3210, 3212, 3746
Zero-point energy: 699.9 kJ/mol
Entropy at 298.15 K (vibrations below 60 cm^-1 counted as 60): 539.2 J/(mol K)
Rotational constants (GHz): 0.600, 0.203, 0.171